**Conformers of O=C(O[C@@]12OCC[C@H]1CCCS2)[C@@H]1CC[C@H]2CCCC[C@@H]2C1, computed (gas phase, atoms numbered as in the SMILES, hydrogens last, ±0.4 kJ/mol)**

| conformer | shape | relative energy (kJ/mol) |
| --- | --- | --- |
| 1 | O1-C2-O3-C4 5°; C2-O3-C4-O5 62°; O1-C2-C13-C14 25° | 0.00 |
| 2 | O1-C2-O3-C4 164°; C2-O3-C4-O5 68°; O1-C2-C13-C14 81° | 8.84 |
| 3 | O1-C2-O3-C4 -8°; C2-O3-C4-O5 -39°; O1-C2-C13-C14 -108° | 11.31 |
| 4 | O1-C2-O3-C4 3°; C2-O3-C4-O5 58°; O1-C2-C13-C14 26° | 16.59 |
| 5 | O1-C2-O3-C4 1°; C2-O3-C4-O5 59°; O1-C2-C13-C14 -115° | 17.24 |